Bond lengths and angles (computed, gas phase, atoms numbered as in the SMILES, hydrogens last):

CC(=O)C[C@H](N)C(=O)NCNC(C)=O

| bond | length (Å) |
| --- | --- |
| C1-C2 | 1.505 |
| C2=O3 | 1.213 |
| C2-C4 | 1.513 |
| C4-C5 | 1.523 |
| C5-N6 | 1.459 |
| C5-C7 | 1.521 |
| C7=O8 | 1.224 |
| C7-N9 | 1.351 |
| N9-C10 | 1.444 |
| C10-N11 | 1.442 |
| N11-C12 | 1.363 |
| C12-C13 | 1.507 |
| C12=O14 | 1.219 |

| angle | value (degrees) |
| --- | --- |
| C1-C2-O3 | 121.9 |
| C1-C2-C4 | 116.1 |
| O3-C2-C4 | 122.0 |
| C2-C4-C5 | 113.9 |
| C4-C5-N6 | 110.0 |
| C4-C5-C7 | 107.1 |
| N6-C5-C7 | 111.4 |
| C5-C7-O8 | 121.3 |
| C5-C7-N9 | 115.8 |
| O8-C7-N9 | 122.9 |
| C7-N9-C10 | 119.1 |
| N9-C10-N11 | 113.5 |
| C10-N11-C12 | 119.4 |
| N11-C12-C13 | 115.9 |

N#C[C@H]1CCC[C@@H](O)C1

| bond | length (Å) |
| --- | --- |
| N1#C2 | 1.157 |
| C2-C3 | 1.464 |
| C3-C4 | 1.533 |
| C4-C5 | 1.524 |
| C5-C6 | 1.525 |
| C6-C7 | 1.515 |
| C7-O8 | 1.419 |
| C7-C9 | 1.522 |
| C9-C3 | 1.533 |

| angle | value (degrees) |
| --- | --- |
| N1-C2-C3 | 178.7 |
| C2-C3-C4 | 110.9 |
| C2-C3-C9 | 110.4 |
| C4-C3-C9 | 110.8 |
| C3-C4-C5 | 110.2 |
| C4-C5-C6 | 111.3 |
| C5-C6-C7 | 110.9 |
| C6-C7-O8 | 107.2 |
| C6-C7-C9 | 110.9 |
| O8-C7-C9 | 111.2 |
| C7-C9-C3 | 110.6 |

C=C[C@H](CC#N)S/C=C\C

| bond | length (Å) |
| --- | --- |
| C1=C2 | 1.332 |
| C2-C3 | 1.497 |
| C3-C4 | 1.530 |
| C4-C5 | 1.464 |
| C5#N6 | 1.156 |
| C3-S7 | 1.827 |
| S7-C8 | 1.754 |
| C8=C9 | 1.337 |
| C9-C10 | 1.494 |

| angle | value (degrees) |
| --- | --- |
| C1-C2-C3 | 125.9 |
| C2-C3-C4 | 115.4 |
| C2-C3-S7 | 110.5 |
| C4-C3-S7 | 110.0 |
| C3-C4-C5 | 112.5 |
| C4-C5-N6 | 179.1 |
| C3-S7-C8 | 100.1 |
| S7-C8-C9 | 123.8 |
| C8-C9-C10 | 126.1 |

CC(C)(C)c1cccc(/C=C/CC(=O)O)c1

| bond | length (Å) |
| --- | --- |
| C1-C2 | 1.527 |
| C2-C3 | 1.533 |
| C2-C4 | 1.533 |
| C2-C5 | 1.525 |
| C5:C6 | 1.402 |
| C6:C7 | 1.386 |
| C7:C8 | 1.391 |
| C8:C9 | 1.393 |
| C9-C10 | 1.468 |
| C10=C11 | 1.336 |
| C11-C12 | 1.493 |
| C12-C13 | 1.507 |
| C13=O14 | 1.202 |
| C13-O15 | 1.349 |
| C9:C16 | 1.402 |
| C16:C5 | 1.390 |

| angle | value (degrees) |
| --- | --- |
| C1-C2-C3 | 108.2 |
| C1-C2-C4 | 108.3 |
| C1-C2-C5 | 112.3 |
| C3-C2-C4 | 109.3 |
| C3-C2-C5 | 109.5 |
| C4-C2-C5 | 109.2 |
| C2-C5-C6 | 119.5 |
| C2-C5-C16 | 122.5 |
| C6-C5-C16 | 118.0 |
| C5-C6-C7 | 121.0 |
| C6-C7-C8 | 120.2 |
| C7-C8-C9 | 120.2 |
| C8-C9-C10 | 119.0 |
| C8-C9-C16 | 118.8 |

C[Si](C)(C)BCc1ccc(N)cc1

| bond | length (Å) |
| --- | --- |
| C1-Si2 | 1.880 |
| Si2-C3 | 1.881 |
| Si2-C4 | 1.878 |
| Si2-B5 | 2.013 |
| B5-C6 | 1.560 |
| C6-C7 | 1.518 |
| C7:C8 | 1.400 |
| C8:C9 | 1.387 |
| C9:C10 | 1.396 |
| C10-N11 | 1.391 |
| C10:C12 | 1.399 |
| C12:C13 | 1.383 |
| C13:C7 | 1.401 |

| angle | value (degrees) |
| --- | --- |
| C1-Si2-C3 | 107.2 |
| C1-Si2-C4 | 108.7 |
| C1-Si2-B5 | 114.4 |
| C3-Si2-C4 | 108.3 |
| C3-Si2-B5 | 107.5 |
| C4-Si2-B5 | 110.6 |
| Si2-B5-C6 | 126.4 |
| B5-C6-C7 | 86.8 |
| C6-C7-C8 | 121.1 |
| C6-C7-C13 | 121.3 |
| C8-C7-C13 | 117.5 |
| C7-C8-C9 | 121.4 |
| C8-C9-C10 | 120.5 |
| C9-C10-N11 | 120.7 |